Conformers of CN(C)[C@H]1[C@H]2CSCCN[C@@H]2CCC[C@H]1C(N)=O (calculated, isolated molecules, atoms numbered as in the SMILES, hydrogens last, machine-learned potential, ±0.1 kcal/mol)

{"conformer": "1", "shape": "C1-N2-C4-C5 165°; C14-C15-C16-N17 169°; C15-C16-N17-H42 -175°; hydrogen bond N17-H···N2 1.93 Å", "relative_energy_kcal_per_mol": 0.00}
{"conformer": "2", "shape": "C1-N2-C4-C5 54°; C14-C15-C16-N17 -169°; C15-C16-N17-H42 -20°; hydrogen bond N17-H···N2 2.27 Å", "relative_energy_kcal_per_mol": 2.90}
{"conformer": "3", "shape": "C1-N2-C4-C5 -172°; C14-C15-C16-N17 -174°; C15-C16-N17-H42 11°", "relative_energy_kcal_per_mol": 3.33}
{"conformer": "4", "shape": "C1-N2-C4-C5 -70°; C14-C15-C16-N17 -156°; C15-C16-N17-H42 14°", "relative_energy_kcal_per_mol": 3.52}
{"conformer": "5", "shape": "C1-N2-C4-C5 83°; C14-C15-C16-N17 -151°; C15-C16-N17-H42 -170°", "relative_energy_kcal_per_mol": 3.87}